## Heats of reaction (computed, isolated molecules, 298.15 K, ±3 kJ/mol)

reaction: type; heat of reaction (kJ/mol)
CS(=O)(=O)c1ccnc(S)n1 + ClCl ⇌ O=S(=O)(CCl)c1ccnc(S)n1 + Cl: chlorination of a saturated carbon; -95
CS(=O)(=O)c1ccnc(S)n1 + O[N+](=O)[O-] ⇌ CS(=O)(=O)c1nc(S)ncc1[N+](=O)[O-] + O: nitration of the aromatic ring with nitric acid; -74
CS(=O)(=O)c1ccnc([N+](=O)[O-])n1 + 3 [H][H] ⇌ CS(=O)(=O)c1ccnc(N)n1 + 2 O: reduction of the nitro group with hydrogen; -540
CS(=O)(=O)c1ccnc([N+](=O)[O-])n1 + ClCl ⇌ CS(=O)(=O)c1nc([N+](=O)[O-])ncc1Cl + Cl: chlorination of the aromatic ring; -98
CS(=O)(=O)c1nccc(C#N)n1 + O[N+](=O)[O-] ⇌ CS(=O)(=O)c1ncc([N+](=O)[O-])c(C#N)n1 + O: nitration of the aromatic ring with nitric acid; -76
CS(=O)(=O)c1nccc(C(F)(F)F)n1 + O[N+](=O)[O-] ⇌ CS(=O)(=O)c1nc([N+](=O)[O-])cc(C(F)(F)F)n1 + O: nitration of the aromatic ring with nitric acid; -97
CS(=O)(=O)c1nccc(C(F)(F)F)n1 + ClCl ⇌ O=S(=O)(CCl)c1nccc(C(F)(F)F)n1 + Cl: chlorination of a saturated carbon; -95